# Vibrations, computed (isolated molecules, harmonic)

## C[S@](=O)/C=C/C=C\C=C/N, C7H11NOS

Vibrational wavenumbers, cm⁻¹: 35, 48, 67, 116, 171, 182, 218, 241, 263, 304, 326, 368, 420, 480, 520, 571, 584, 680, 692, 751, 781, 788, 828, 949, 951, 972, 976, 992, 1006, 1088, 1115, 1140, 1184, 1229, 1275, 1309, 1326, 1332, 1400, 1454, 1471, 1486, 1608, 1656, 1659, 1700, 3042, 3145, 3149, 3159, 3168, 3171, 3175, 3192, 3216, 3591, 3699
Zero-point energy: 106.4 kcal/mol
Entropy at 298.15 K (vibrations below 60 cm^-1 counted as 60): 452.3 J/(mol K)
Rotational constants (GHz): 3.376, 0.365, 0.343

## C[S@](=O)/C=C/C=C\C=C\N, C7H11NOS

Vibrational wavenumbers, cm⁻¹: 38, 60, 104, 117, 162, 181, 225, 230, 274, 298, 331, 371, 390, 476, 502, 523, 571, 638, 692, 754, 781, 827, 847, 944, 950, 973, 985, 1009, 1025, 1093, 1114, 1169, 1201, 1243, 1268, 1312, 1328, 1345, 1356, 1453, 1455, 1471, 1609, 1654, 1664, 1708, 3042, 3144, 3150, 3159, 3162, 3170, 3171, 3174, 3179, 3579, 3693
Zero-point energy: 106.3 kcal/mol
Entropy at 298.15 K (vibrations below 60 cm^-1 counted as 60): 451.0 J/(mol K)
Rotational constants (GHz): 2.545, 0.387, 0.350

## C[S@](=O)/C=C/C=C/C=C/Oc1ccccc1, C13H14O2S

Vibrational wavenumbers, cm⁻¹: 21, 29, 36, 54, 79, 111, 138, 166, 198, 212, 230, 247, 284, 313, 325, 375, 398, 420, 430, 460, 500, 557, 563, 623, 631, 692, 704, 764, 770, 779, 833, 838, 855, 886, 912, 932, 950, 972, 976, 982, 1001, 1018, 1023, 1044, 1099, 1114, 1137, 1153, 1170, 1175, 1191, 1207, 1258, 1274, 1304, 1320, 1327, 1328, 1335, 1354, 1366, 1453, 1471, 1492, 1530, 1620, 1641, 1648, 1672, 1702, 3043, 3142, 3148, 3150, 3156, 3160, 3165, 3171, 3180, 3187, 3194, 3204, 3210, 3215
Zero-point energy: 148.7 kcal/mol
Entropy at 298.15 K (vibrations below 60 cm^-1 counted as 60): 541.4 J/(mol K)
Rotational constants (GHz): 1.993, 0.100, 0.098